Computed reaction energies (isolated molecules, 298.15 K, from a machine-learned potential, ±3 kJ/mol)

| reaction | type | reaction enthalpy (kJ/mol) |
| --- | --- | --- |
| C=CCC(=O)CN(C)C + O → CN(C)CC(=O)CCCO | addition of water to the C=C bond | -50 |
| C=CCC(=O)CN(C)C + O → CC(O)CC(=O)CN(C)C | addition of water to the C=C bond | -64 |
| C=CCC(=O)CN(C)C + CO → C=CCC(O)(CN(C)C)OC | addition of methanol to the carbonyl group | -51 |
| C=CCC(=O)CN(C)C + CN → C=CCC(CN(C)C)=NC + O | imine formation with methylamine | -4 |
| Nc1cc2ccc(C3CC3)cc2o1 + O[N+](=O)[O-] → Nc1cc2ccc(C3CC3)c([N+](=O)[O-])c2o1 + O | nitration of the aromatic ring with nitric acid | -105 |
| Nc1cc2ccc(C3CC3)cc2o1 + O[N+](=O)[O-] → Nc1cc2cc([N+](=O)[O-])c(C3CC3)cc2o1 + O | nitration of the aromatic ring with nitric acid | -121 |
| Nc1cc2ccc(C3CC3)cc2o1 + ClCl → Nc1oc2cc(C3CC3)ccc2c1Cl + Cl | chlorination of the aromatic ring | -116 |
| Nc1cc2ccc(C3CC3)cc2o1 + ClCl → Nc1cc2ccc(C3(Cl)CC3)cc2o1 + Cl | chlorination of a saturated carbon | -122 |
| COCCC=CC(C)C + C → C=CC(C)C + CCCOC | exchange of groups with methane | 20 |
| COCCC=CC(C)C + O → COCCC(O)CC(C)C | addition of water to the C=C bond | -43 |
| COCCC=CC(C)C + Br → COCCC(Br)CC(C)C | addition of hydrogen bromide to the C=C bond | -73 |
| COCCC=CC(C)C + [H][H] → COCCCCC(C)C | hydrogenation of the C=C bond | -116 |
| CC(=O)Oc1cccc(S(=O)(=O)NCCl)c1 + ClCl → CC(=O)Oc1cc(Cl)cc(S(=O)(=O)NCCl)c1 + Cl | chlorination of the aromatic ring | -117 |
| CC(=O)Oc1cccc(S(=O)(=O)NCCl)c1 + ClCl → CC(=O)Oc1cccc(S(=O)(=O)NC(Cl)Cl)c1 + Cl | chlorination of a saturated carbon | -104 |
| CC(=O)Oc1cccc(S(=O)(=O)NCCl)c1 + O[N+](=O)[O-] → CC(=O)Oc1cc([N+](=O)[O-])cc(S(=O)(=O)NCCl)c1 + O | nitration of the aromatic ring with nitric acid | -117 |
| CC(=O)Oc1cccc(S(=O)(=O)NCCl)c1 + ClCl → O=C(CCl)Oc1cccc(S(=O)(=O)NCCl)c1 + Cl | chlorination of a saturated carbon | -83 |
| N#CC1CCC(=O)C(CO)C1 + O → N#CC1CCC(O)(O)C(CO)C1 | hydration of the carbonyl group | -33 |
| N#CC1CCC(=O)C(CO)C1 + CO → COC1(O)CCC(C#N)CC1CO | addition of methanol to the carbonyl group | -45 |
| N#CC1CCC(=O)C(CO)C1 → N#CC1CCC(=O)C(C=O)C1 + [H][H] | loss of hydrogen from the alcohol | 88 |
| N#CC1CCC(=O)C(CO)C1 + C → CC1CC(C#N)CCC1=O + CO | exchange of groups with methane | 31 |
| C=Cc1cccc(C(=O)OC)c1 + C=CC=C → COC(=O)c1cccc(C2CC=CCC2)c1 | Diels-Alder reaction with 1,3-butadiene | -158 |
| C=Cc1cccc(C(=O)OC)c1 + O → COC(=O)c1cccc(C(C)O)c1 | addition of water to the C=C bond | -42 |
| C=Cc1cccc(C(=O)OC)c1 + ClCl → C=Cc1cccc(C(=O)OC)c1Cl + Cl | chlorination of the aromatic ring | -96 |
| C=Cc1cccc(C(=O)OC)c1 + O → COC(=O)c1cccc(CCO)c1 | addition of water to the C=C bond | -31 |